**Conformers (calculated, gas phase, atoms numbered as in the SMILES, hydrogens last, ±0.4 kJ/mol)**

Nc1ccc2nc(C3CC3)[nH]c2c1

conformer  shape                                 energy above the lowest (kJ/mol)
1          H14-N1-C2-C3 -28°; N6-C7-C8-C9 34°    0.00
2          H14-N1-C2-C3 154°; N6-C7-C8-C9 -145°  6.24

N#C[C@@](N)(CF)CBr

conformer  shape                                                 energy above the lowest (kJ/mol)
1          C2-C3-N4-H9 69°; C2-C3-C5-F6 -65°; C2-C3-C7-Br8 -59°  0.00
2          C2-C3-N4-H9 67°; C2-C3-C5-F6 -65°; C2-C3-C7-Br8 179°  3.12
3          C2-C3-N4-H9 -53°; C2-C3-C5-F6 69°; C2-C3-C7-Br8 65°   6.26
4          C2-C3-N4-H9 52°; C2-C3-C5-F6 -178°; C2-C3-C7-Br8 59°  11.79
5          C2-C3-N4-H9 179°; C2-C3-C5-F6 62°; C2-C3-C7-Br8 58°   16.49